Computed electron affinities of radicals (gas phase, 298.15 K, ±2 kJ/mol)

radical,anion,electron affinity (kJ/mol)
N#CC(O)C[S],N#CC(O)C[S-],291
N#C[C](O)Cc1ccc(Cl)cc1,N#C[C-](O)Cc1ccc(Cl)cc1,138
N#CC([O])Cc1ccc(Cl)cc1,N#CC([O-])Cc1ccc(Cl)cc1,311
N#C[CH]C(O)(C#N)CBr,N#C[CH-]C(O)(C#N)CBr,266
N#CCC([O])(C#N)CBr,N#CCC([O-])(C#N)CBr,386
N#C[CH]C(O)(C#N)COC(F)(F)F,N#C[CH-]C(O)(C#N)COC(F)(F)F,276
N#CCC([O])(C#N)COC(F)(F)F,N#CCC([O-])(C#N)COC(F)(F)F,388
N#C[CH]C(O)(C#N)c1ccco1,N#C[CH-]C(O)(C#N)c1ccco1,266
N#CCC([O])(C#N)c1ccco1,N#CCC([O-])(C#N)c1ccco1,360
N#Cc1ccc(CC([O])(C#N)c2cccs2)cc1,N#Cc1ccc(CC([O-])(C#N)c2cccs2)cc1,360
[C]#CCC(C)(N)O,[C-]#CCC(C)(N)O,325
C#CCC(C)([NH])O,C#CCC(C)([NH-])O,153
C#CCC(C)(N)[O],C#CCC(C)(N)[O-],223
[C]#CCC(N)(O)CC,[C-]#CCC(N)(O)CC,319
C#CCC([NH])(O)CC,C#CCC([NH-])(O)CC,161
C#CCC(N)([O])CC,C#CCC(N)([O-])CC,226